Geometry and vibrations, calculated (gas phase, Å, at the energy minimum)

**CN(C)[C@]12CCNC[C@@H](NN)C[C@@H]1CCCS2, C12H26N4S**

43
C12H26N4S
H -1.47 -3.23 0.29
N 1.99 1.99 1.22
H -0.59 0.12 -4.49
C 0.92 1.27 1.92
H 1.57 -1.67 -0.79
C -0.43 -0.90 -0.78
H 0.34 -2.90 -0.66
H 2.52 1.31 0.69
N 2.93 2.62 2.08
C -2.79 -0.31 -0.58
H -3.02 -0.43 -1.65
C 1.40 -0.00 2.62
H 1.23 -2.98 1.44
H 3.05 2.10 2.95
C 0.09 0.55 -0.47
H -0.06 -1.84 1.75
H 2.66 -1.50 2.07
N -1.71 -1.18 -0.15
C -0.80 0.31 -3.44
C -0.26 1.01 0.97
C 0.63 -1.91 -0.30
H 0.56 1.94 2.70
C 0.87 -1.98 1.21
H -2.54 0.73 -0.38
C 0.05 1.44 -2.90
C -0.27 1.69 -1.43
H -2.24 -2.91 -1.28
H -0.80 1.95 0.88
H 0.30 2.55 -1.08
H -3.68 -0.56 -0.01
H -1.86 0.55 -3.34
H -3.13 -2.64 0.23
C -2.15 -2.57 -0.25
H 1.11 1.20 -3.02
H -0.94 0.30 1.43
H 0.60 -0.39 3.26
H -1.32 1.95 -1.34
S -0.42 -1.25 -2.62
H 1.17 0.44 -0.56
H 2.24 0.25 3.28
H 2.55 3.53 2.33
N 1.87 -1.01 1.67
H -0.15 2.35 -3.47

Harmonic vibrations (cm^-1): 54, 71, 100, 113, 121, 147, 172, 183, 202, 219, 227, 245, 256, 286, 301, 306, 318, 332, 355, 381, 391, 398, 454, 457, 492, 500, 512, 530, 570, 626, 681, 703, 755, 768, 811, 826, 842, 857, 888, 896, 929, 943, 966, 975, 989, 1010, 1035, 1054, 1063, 1073, 1075, 1101, 1107, 1114, 1125, 1139, 1155, 1160, 1182, 1185, 1192, 1221, 1242, 1270, 1280, 1285, 1290, 1304, 1312, 1322, 1327, 1333, 1347, 1373, 1378, 1386, 1388, 1390, 1394, 1406, 1415, 1436, 1468, 1475, 1476, 1483, 1485, 1490, 1493, 1505, 1507, 1512, 1514, 1518, 1524, 1531, 1677, 2966, 2974, 2984, 3019, 3024, 3026, 3032, 3042, 3044, 3049, 3053, 3066, 3070, 3073, 3084, 3089, 3092, 3096, 3100, 3108, 3132, 3154, 3433, 3512, 3561, 3584
Zero-point energy: 245.9 kcal/mol
Entropy at 298.15 K (vibrations below 60 cm^-1 counted as 60): 548.7 J/(mol K)
Rotational constants (GHz): 0.622, 0.339, 0.277

**CC(=O)Nc1cscc1Cc1ccccc1, C13H13NOS**

29
C13H13NOS
C -2.06 -2.48 0.21
H -1.59 2.12 -1.45
C -1.37 -1.32 0.43
C 0.44 -0.27 1.96
C 1.30 0.34 0.88
H 1.92 -1.55 0.07
C 2.78 0.08 -1.01
C 2.17 2.28 -0.26
C 2.87 1.47 -1.14
O -3.30 -0.68 -1.59
N -1.52 -0.12 -0.28
C -0.41 -2.66 2.04
C 2.00 -0.48 -0.01
H 0.20 -3.01 2.85
H 1.07 -0.63 2.78
H -0.80 0.57 -0.15
H -0.19 0.51 2.39
H 3.47 1.90 -1.93
H 2.23 3.36 -0.36
S -1.55 -3.70 1.29
C -2.44 0.12 -1.27
H 3.32 -0.56 -1.70
H -3.28 1.94 -1.97
C -2.30 1.46 -1.94
H -1.98 1.30 -2.97
H 0.85 2.36 1.43
C 1.39 1.72 0.74
H -2.83 -2.66 -0.51
C -0.42 -1.41 1.49

Harmonic vibrations (cm^-1): 24, 31, 34, 49, 72, 94, 132, 200, 220, 251, 298, 318, 354, 398, 410, 474, 480, 526, 551, 567, 614, 627, 641, 672, 691, 712, 737, 760, 814, 829, 841, 865, 883, 905, 919, 952, 974, 992, 1010, 1018, 1024, 1050, 1058, 1100, 1144, 1173, 1179, 1196, 1199, 1222, 1234, 1283, 1306, 1343, 1369, 1404, 1419, 1476, 1479, 1490, 1497, 1501, 1531, 1575, 1615, 1632, 1652, 1754, 3029, 3055, 3075, 3136, 3151, 3166, 3177, 3188, 3197, 3208, 3242, 3291, 3611
Zero-point energy: 144.9 kcal/mol
Entropy at 298.15 K (vibrations below 60 cm^-1 counted as 60): 516.1 J/(mol K)
Rotational constants (GHz): 0.641, 0.371, 0.269

**O/N=C/c1nnsc1/C=N/O, C4H4N4O2S**

15
C4H4N4O2S
H 3.53 -2.48 -0.32
C 0.35 0.16 -0.99
N 2.16 -1.30 -0.72
O -2.05 0.38 2.67
H 0.82 -0.96 0.83
H -1.68 -0.18 3.35
N -1.18 0.19 1.60
C 1.13 -0.76 -0.19
N -0.58 1.60 -2.74
O 2.79 -2.15 0.18
C -0.79 0.86 -0.65
N -1.27 1.65 -1.66
H -2.42 1.53 0.64
C -1.54 0.89 0.60
S 0.73 0.57 -2.60

Harmonic vibrations (cm^-1): 62, 87, 96, 140, 164, 164, 296, 331, 372, 413, 418, 426, 442, 511, 573, 615, 715, 728, 769, 876, 962, 964, 996, 1007, 1094, 1201, 1270, 1280, 1306, 1334, 1427, 1465, 1560, 1655, 1679, 3153, 3180, 3833, 3838
Zero-point energy: 59.2 kcal/mol
Entropy at 298.15 K (vibrations below 60 cm^-1 counted as 60): 428.3 J/(mol K)
Rotational constants (GHz): 1.029, 0.824, 0.457

**O=C(CC1CCC1)/N=C/B(O)O, C7H12BNO3**

24
C7H12BNO3
O 1.42 -0.22 -3.84
C -0.20 -1.15 2.21
N 0.97 0.66 -1.19
C -1.50 -1.91 2.54
H -3.09 -1.23 1.06
H -1.78 -2.01 3.58
H 0.71 -1.72 2.03
H -2.61 -0.04 2.28
H 2.72 1.39 -5.14
C -2.26 -0.88 1.68
C 0.77 1.06 0.16
O 2.61 1.78 -4.26
H 0.95 -0.64 -3.11
H -1.51 -2.90 2.08
C -0.93 -0.54 0.99
H -0.79 1.54 1.50
C -0.65 0.91 0.62
B 1.91 0.97 -3.43
O 1.68 1.40 0.87
H -1.33 1.23 -0.17
C 1.65 1.45 -1.95
H 0.01 -0.37 2.95
H 2.03 2.39 -1.55
H -0.78 -1.18 0.11

Harmonic vibrations (cm^-1): 24, 30, 51, 99, 115, 128, 154, 168, 244, 297, 361, 396, 439, 504, 545, 588, 622, 668, 678, 738, 778, 802, 849, 886, 898, 918, 938, 971, 984, 996, 1025, 1060, 1067, 1093, 1124, 1194, 1205, 1243, 1259, 1265, 1272, 1280, 1295, 1315, 1336, 1384, 1404, 1479, 1483, 1484, 1492, 1518, 1662, 1767, 3049, 3055, 3060, 3060, 3067, 3071, 3114, 3118, 3123, 3137, 3791, 3856
Zero-point energy: 123.1 kcal/mol
Entropy at 298.15 K (vibrations below 60 cm^-1 counted as 60): 469.8 J/(mol K)
Rotational constants (GHz): 2.137, 0.364, 0.335